## Isomers of C14H24BrNO4S (computed, isolated molecules, 298.15 K, ±1.3 kJ/mol)

isomer: ΔH relative to the lowest isomer listed (kJ/mol)
C[C@]1(S(=O)(=O)[C@H]2CCCCCOC2)CC[C@@H](C(N)=O)[C@H]1Br: 28
C[C@]1(S(=O)(=O)[C@@H]2CCCCCOC2)CC[C@H](C(N)=O)[C@H]1Br: 16
C[C@]1(S(=O)(=O)[C@H]2CCCCCOC2)CC[C@H](C(N)=O)[C@@H]1Br: 1
C[C@]1(S(=O)(=O)[C@H]2CCCCCOC2)CC[C@@H](C(N)=O)[C@@H]1Br: 0